## Calculated electron affinities of radicals (isolated molecules, 298.15 K, ±0.02 eV)

radical	anion	electron affinity (eV)
CCC1C[C](N(C)C)C(=O)O1	CCC1C[C-](N(C)C)C(=O)O1	1.185
CC[C]1CC(N(C)C)OC1=O	CC[C-]1CC(N(C)C)OC1=O	1.670
CC[C]1CC(N)OC1=O	CC[C-]1CC(N)OC1=O	1.688